Vibrations of NS(=O)(=O)[C@@]1(/C=N/O)S[C@H](Cl)Sc2c(Cl)c(C(=O)O)cc(O)c21, C10H8Cl2N2O6S3 (calculated, gas phase, harmonic):

Frequencies (harmonic, cm-1): 36, 38, 45, 67, 78, 84, 111, 120, 141, 148, 173, 186, 194, 213, 230, 237, 249, 266, 270, 288, 308, 331, 339, 347, 366, 376, 382, 395, 422, 426, 461, 466, 487, 509, 534, 589, 590, 619, 643, 661, 676, 692, 697, 711, 745, 759, 794, 809, 830, 849, 873, 903, 906, 930, 960, 1018, 1040, 1116, 1131, 1163, 1174, 1188, 1204, 1216, 1233, 1255, 1281, 1291, 1346, 1373, 1393, 1433, 1435, 1471, 1579, 1612, 1641, 1686, 1813, 3153, 3157, 3234, 3488, 3554, 3609, 3771, 3834
Zero-point energy: 5.235 eV
Entropy at 298.15 K (vibrations below 60 cm^-1 counted as 60): 653.5 J/(mol K)
Rotational constants (GHz): 0.252, 0.155, 0.113